**Calculated bond dissociation enthalpies of C#CC(O)C(=O)OCN (isolated molecules, 298.15 K, some bonds left out, ±0.5 kcal/mol)**

| bond | radicals formed | bond dissociation enthalpy (kcal/mol) |
| --- | --- | --- |
| C-C | C#C[CH]O + NCO[C]=O | 74.8 |
| C-H | C#C[C](O)C(=O)OCN + hydrogen atom ([H]) | 75.6 |
| C-O | C#C[CH]C(=O)OCN + hydroxyl radical ([OH]) | 78.9 |
| C-N | C#CC(O)C(=O)O[CH2] + amino radical ([NH2]) | 91.9 |
| C-H | C#CC(O)C(=O)O[CH]N + hydrogen atom ([H]) | 97.3 |
| C-O | C#CC(O)[C]=O + NC[O] | 101.2 |
| N-H | C#CC(O)C(=O)OC[NH] + hydrogen atom ([H]) | 104.1 |
| C-C | [C]#C + NCOC(=O)[CH]O | 105.7 |
| O-H | C#CC([O])C(=O)OCN + hydrogen atom ([H]) | 111.3 |
| C-H | [C]#CC(O)C(=O)OCN + hydrogen atom ([H]) | 133.4 |